Bond lengths and angles, computed (isolated molecules, atoms numbered as in the SMILES, hydrogens last):

**CC(=O)O[C@H]1CN(C2CC2)CCO1**

{"bond": "C1-C2", "length_angstrom": 1.499}
{"bond": "C2=O3", "length_angstrom": 1.206}
{"bond": "C2-O4", "length_angstrom": 1.343}
{"bond": "O4-C5", "length_angstrom": 1.443}
{"bond": "C5-C6", "length_angstrom": 1.517}
{"bond": "C6-N7", "length_angstrom": 1.453}
{"bond": "N7-C8", "length_angstrom": 1.431}
{"bond": "C8-C9", "length_angstrom": 1.497}
{"bond": "C9-C10", "length_angstrom": 1.507}
{"bond": "N7-C11", "length_angstrom": 1.455}
{"bond": "C11-C12", "length_angstrom": 1.512}
{"bond": "C12-O13", "length_angstrom": 1.428}
{"bond": "O13-C5", "length_angstrom": 1.385}
{"bond": "C10-C8", "length_angstrom": 1.496}

{"angle": "C1-C2-O3", "value_degrees": 125.4}
{"angle": "C1-C2-O4", "value_degrees": 110.9}
{"angle": "O3-C2-O4", "value_degrees": 123.7}
{"angle": "C2-O4-C5", "value_degrees": 116.0}
{"angle": "O4-C5-C6", "value_degrees": 110.6}
{"angle": "O4-C5-O13", "value_degrees": 107.1}
{"angle": "C6-C5-O13", "value_degrees": 112.6}
{"angle": "C5-C6-N7", "value_degrees": 110.6}
{"angle": "C6-N7-C8", "value_degrees": 111.3}
{"angle": "C6-N7-C11", "value_degrees": 109.5}
{"angle": "C8-N7-C11", "value_degrees": 111.9}
{"angle": "N7-C8-C9", "value_degrees": 117.3}
{"angle": "N7-C8-C10", "value_degrees": 117.3}
{"angle": "C9-C8-C10", "value_degrees": 60.5}

**c1cc2c(s1)C[C@H](Cc1cc3ccc4nscc4c3cn1)CC2**

{"bond": "C1:C2", "length_angstrom": 1.363}
{"bond": "C2:C3", "length_angstrom": 1.427}
{"bond": "C3:C4", "length_angstrom": 1.368}
{"bond": "C4:S5", "length_angstrom": 1.721}
{"bond": "C4-C6", "length_angstrom": 1.499}
{"bond": "C6-C7", "length_angstrom": 1.532}
{"bond": "C7-C8", "length_angstrom": 1.534}
{"bond": "C8-C9", "length_angstrom": 1.499}
{"bond": "C9:C10", "length_angstrom": 1.383}
{"bond": "C10:C11", "length_angstrom": 1.402}
{"bond": "C11:C12", "length_angstrom": 1.445}
{"bond": "C12:C13", "length_angstrom": 1.354}
{"bond": "C13:C14", "length_angstrom": 1.436}
{"bond": "C14:N15", "length_angstrom": 1.333}
{"bond": "N15:S16", "length_angstrom": 1.631}
{"bond": "S16:C17", "length_angstrom": 1.689}
{"bond": "C17:C18", "length_angstrom": 1.381}
{"bond": "C18:C19", "length_angstrom": 1.444}
{"bond": "C19:C20", "length_angstrom": 1.402}
{"bond": "C20:N21", "length_angstrom": 1.322}
{"bond": "C7-C22", "length_angstrom": 1.530}
{"bond": "C22-C23", "length_angstrom": 1.530}
{"bond": "S5:C1", "length_angstrom": 1.715}
{"bond": "N21:C9", "length_angstrom": 1.352}
{"bond": "C23-C3", "length_angstrom": 1.501}
{"bond": "C19:C11", "length_angstrom": 1.406}
{"bond": "C18:C14", "length_angstrom": 1.429}

{"angle": "C2-C1-S5", "value_degrees": 111.5}
{"angle": "C1-C2-C3", "value_degrees": 112.7}
{"angle": "C2-C3-C4", "value_degrees": 112.3}
{"angle": "C2-C3-C23", "value_degrees": 125.8}
{"angle": "C4-C3-C23", "value_degrees": 121.9}
{"angle": "C3-C4-S5", "value_degrees": 111.4}
{"angle": "C3-C4-C6", "value_degrees": 125.2}
{"angle": "S5-C4-C6", "value_degrees": 123.4}
{"angle": "C4-S5-C1", "value_degrees": 92.1}
{"angle": "C4-C6-C7", "value_degrees": 109.7}
{"angle": "C6-C7-C8", "value_degrees": 111.7}
{"angle": "C6-C7-C22", "value_degrees": 109.4}
{"angle": "C8-C7-C22", "value_degrees": 111.2}
{"angle": "C7-C8-C9", "value_degrees": 112.1}

**CSc1coc(N)n1**

{"bond": "C1-S2", "length_angstrom": 1.805}
{"bond": "S2-C3", "length_angstrom": 1.741}
{"bond": "C3:C4", "length_angstrom": 1.349}
{"bond": "C4:O5", "length_angstrom": 1.382}
{"bond": "O5:C6", "length_angstrom": 1.347}
{"bond": "C6-N7", "length_angstrom": 1.367}
{"bond": "C6:N8", "length_angstrom": 1.291}
{"bond": "N8:C3", "length_angstrom": 1.400}

{"angle": "C1-S2-C3", "value_degrees": 98.9}
{"angle": "S2-C3-C4", "value_degrees": 127.4}
{"angle": "S2-C3-N8", "value_degrees": 123.1}
{"angle": "C4-C3-N8", "value_degrees": 109.4}
{"angle": "C3-C4-O5", "value_degrees": 107.7}
{"angle": "C4-O5-C6", "value_degrees": 103.7}
{"angle": "O5-C6-N7", "value_degrees": 116.3}
{"angle": "O5-C6-N8", "value_degrees": 115.8}
{"angle": "N7-C6-N8", "value_degrees": 127.8}
{"angle": "C6-N8-C3", "value_degrees": 103.3}

**COC[C@H](C#N)CC(C)(C)C**

{"bond": "C1-O2", "length_angstrom": 1.411}
{"bond": "O2-C3", "length_angstrom": 1.405}
{"bond": "C3-C4", "length_angstrom": 1.528}
{"bond": "C4-C5", "length_angstrom": 1.466}
{"bond": "C5#N6", "length_angstrom": 1.157}
{"bond": "C4-C7", "length_angstrom": 1.535}
{"bond": "C7-C8", "length_angstrom": 1.536}
{"bond": "C8-C9", "length_angstrom": 1.527}
{"bond": "C8-C10", "length_angstrom": 1.528}
{"bond": "C8-C11", "length_angstrom": 1.528}

{"angle": "C1-O2-C3", "value_degrees": 111.5}
{"angle": "O2-C3-C4", "value_degrees": 107.6}
{"angle": "C3-C4-C5", "value_degrees": 107.7}
{"angle": "C3-C4-C7", "value_degrees": 111.3}
{"angle": "C5-C4-C7", "value_degrees": 112.3}
{"angle": "C4-C5-N6", "value_degrees": 177.5}
{"angle": "C4-C7-C8", "value_degrees": 117.1}
{"angle": "C7-C8-C9", "value_degrees": 112.0}
{"angle": "C7-C8-C10", "value_degrees": 110.5}
{"angle": "C7-C8-C11", "value_degrees": 107.0}
{"angle": "C9-C8-C10", "value_degrees": 109.6}
{"angle": "C9-C8-C11", "value_degrees": 109.0}
{"angle": "C10-C8-C11", "value_degrees": 108.7}

**CSCSSCCl**

{"bond": "C1-S2", "length_angstrom": 1.801}
{"bond": "S2-C3", "length_angstrom": 1.790}
{"bond": "C3-S4", "length_angstrom": 1.826}
{"bond": "S4-S5", "length_angstrom": 2.034}
{"bond": "S5-C6", "length_angstrom": 1.793}
{"bond": "C6-Cl7", "length_angstrom": 1.788}

{"angle": "C1-S2-C3", "value_degrees": 99.0}
{"angle": "S2-C3-S4", "value_degrees": 108.5}
{"angle": "C3-S4-S5", "value_degrees": 103.2}
{"angle": "S4-S5-C6", "value_degrees": 102.3}
{"angle": "S5-C6-Cl7", "value_degrees": 114.6}